Bonds broken and formed, calculated (isolated molecules, 298.15 K, bond dissociation enthalpies in kcal/mol, ±0.6 kcal/mol):

NCNc1cccnc1 + C (methane) → CCNc1cccnc1 + N (ammonia): ΔH -3.8 kcal/mol
  broken: C-N in NCNc1cccnc1 80.0, C-H in C (methane) 104.7
  formed: C-C in CCNc1cccnc1 81.3, N-H in N (ammonia) 107.2

COC(=O)c1ccc2cccc(CO)c2c1 + [H][H] (hydrogen) → C (methane) + O=C(O)c1ccc2cccc(CO)c2c1: ΔH -22.5 kcal/mol
  broken: C-O in COC(=O)c1ccc2cccc(CO)c2c1 87.6, H-H in [H][H] (hydrogen) 104.1
  formed: C-H in C (methane) 104.7, O-H in O=C(O)c1ccc2cccc(CO)c2c1 109.5